**Enthalpies of isomers, calculated (isolated molecules, 298.15 K)**

**C8H7N3S (±0.01 eV)**

isomer,ΔH relative to the lowest isomer listed (eV)
C(=N/c1cc[nH]c1)/c1ccsn1,0.301
C(=N\c1cc[nH]c1)/c1ccsn1,0.000

**C10H8FNO2 (±0.03 eV)**

isomer,ΔH relative to the lowest isomer listed (eV)
O=[N+]([O-])c1ccc([C@H]2C=C2CF)cc1,5.565
CC(=O)Nc1cc2ccc(F)cc2o1,0.222
O=[N+]([O-])c1ccc(CC=C=CF)cc1,4.995
O=[N+]([O-])C1=C[C@H](c2ccc(F)cc2)C1,4.630
O=[N+]([O-])c1ccc(C2=C[C@H]2CF)cc1,5.427
CCOc1cc(F)c(C#CC=O)cn1,2.699
COC(=O)c1c[nH]c2cc(F)ccc12,0.000
N#Cc1ccc(COC(=O)CF)cc1,0.725
COC(=O)c1cccc2cc(F)[nH]c12,0.012

**C6H9NOS (±0.008 eV)**

isomer,ΔH relative to the lowest isomer listed (eV)
CS[C@H]1C[C@H](C#N)CO1,0.006
CS[C@H]1C[C@@H](C#N)CO1,0.000

**C12H17NS (±0.03 eV)**

isomer,ΔH relative to the lowest isomer listed (eV)
CS[C@H]1CCC[C@@H](c2ccccc2)N1,0.154
CSN1CCC(c2ccccc2)CC1,0.701
S[C@H]1CCC[C@@H](Cc2ccccc2)N1,0.000